**Computed enthalpies of isomers (isolated molecules, 298.15 K, ±0.3 kcal/mol)**

C15H23BrClNO3

isomer: ΔH relative to the lowest isomer listed (kcal/mol)
C[C@@H]1C[C@@]23CCCCC[C@]2([N+](=O)[O-])OC[C@@]3(Br)[C@](C)(Cl)C1: 0.0
C[C@@H]1C[C@@]23CCCCC[C@@]2([N+](=O)[O-])OC[C@@]3(Br)[C@](C)(Cl)C1: 4.4
C[C@@H]1C[C@@]23CCCCC[C@@]2([N+](=O)[O-])OC[C@@]3(Br)[C@@](C)(Cl)C1: 6.7
C[C@@H]1C[C@@]23CCCCC[C@@]2([N+](=O)[O-])OC[C@]3(Br)[C@](C)(Cl)C1: 29.6

C13H15N4O5P

CC[P@@](c1cnoc1)[C@@H](CC(=O)c1nncnc1O)C(=O)OC: 0.0
CC[P@@](c1cnoc1)[C@H](CC(=O)c1nncnc1O)C(=O)OC: 0.1

C14H19NOS

CC(=O)N[C@@H]1CCC[C@H](Sc2ccccc2)C1: 0.0
CC(=O)N[C@@H]1CCC[C@@H](Sc2ccccc2)C1: 1.0